Computed effects of one substituent (gas phase, 298.15 K, ±0.6 kcal/mol)

**Bond dissociation enthalpy**

| substituent | molecule | product | bond dissociation enthalpy (kcal/mol) |
| --- | --- | --- | --- |
| isopropenyl | C=C(C)PCc1ccc(C#N)cc1 | C=C(C)[PH] + [CH2]c1ccc(C#N)cc1 | 56.6 |
| 4-aminophenyl | N#Cc1ccc(CPc2ccc(N)cc2)cc1 | [CH2]c1ccc(C#N)cc1 + Nc1ccc([PH])cc1 | 57.3 |
| 4-methylphenyl | Cc1ccc(PCc2ccc(C#N)cc2)cc1 | Cc1ccc([PH])cc1 + [CH2]c1ccc(C#N)cc1 | 57.7 |
| dimethylphosphino | CP(C)PCc1ccc(C#N)cc1 | CP(C)[PH] + [CH2]c1ccc(C#N)cc1 | 57.9 |
| chloro | N#Cc1ccc(CPCl)cc1 | [CH2]c1ccc(C#N)cc1 + [PH]Cl | 58.4 |
| dihydroxyboryl | N#Cc1ccc(CPB(O)O)cc1 | [CH2]c1ccc(C#N)cc1 + OB(O)[PH] | 58.4 |
| H | N#Cc1ccc(CP)cc1 | [CH2]c1ccc(C#N)cc1 + [PH2] | 58.7 |
| cyclobutyl | N#Cc1ccc(CPC2CCC2)cc1 | [CH2]c1ccc(C#N)cc1 + [PH]C1CCC1 | 60.8 |
| benzyl | N#Cc1ccc(CPCc2ccccc2)cc1 | [CH2]c1ccc(C#N)cc1 + [PH]Cc1ccccc1 | 61.7 |
| carboxy | N#Cc1ccc(CPC(=O)O)cc1 | [CH2]c1ccc(C#N)cc1 + O=C(O)[PH] | 62.7 |

**Deprotonation enthalpy**

| substituent | molecule | product | deprotonation enthalpy (kcal/mol) |
| --- | --- | --- | --- |
| nitro | O=C(CBr)Nc1cccc([N+](=O)[O-])c1 | O=C(CBr)[N-]c1cccc([N+](=O)[O-])c1 | 332.1 |
| methylsulfonyl | CS(=O)(=O)c1cccc(NC(=O)CBr)c1 | CS(=O)(=O)c1cccc([N-]C(=O)CBr)c1 | 332.9 |
| cyano | N#Cc1cccc(NC(=O)CBr)c1 | N#Cc1cccc([N-]C(=O)CBr)c1 | 333.1 |
| trifluoromethyl | O=C(CBr)Nc1cccc(C(F)(F)F)c1 | O=C(CBr)[N-]c1cccc(C(F)(F)F)c1 | 335.2 |
| formyl | O=Cc1cccc(NC(=O)CBr)c1 | O=Cc1cccc([N-]C(=O)CBr)c1 | 336.4 |
| acetyl | CC(=O)c1cccc(NC(=O)CBr)c1 | CC(=O)c1cccc([N-]C(=O)CBr)c1 | 336.4 |
| carbamoyl | NC(=O)c1cccc(NC(=O)CBr)c1 | NC(=O)c1cccc([N-]C(=O)CBr)c1 | 336.5 |
| bromo | O=C(CBr)Nc1cccc(Br)c1 | O=C(CBr)[N-]c1cccc(Br)c1 | 337.0 |
| acetoxy | CC(=O)Oc1cccc(NC(=O)CBr)c1 | CC(=O)Oc1cccc([N-]C(=O)CBr)c1 | 337.6 |
| chloro | O=C(CBr)Nc1cccc(Cl)c1 | O=C(CBr)[N-]c1cccc(Cl)c1 | 338.0 |
| carboxy | O=C(CBr)Nc1cccc(C(=O)O)c1 | O=C(CBr)[N-]c1cccc(C(=O)O)c1 | 338.0 |
| acetamido | CC(=O)Nc1cccc(NC(=O)CBr)c1 | CC(=O)Nc1cccc([N-]C(=O)CBr)c1 | 338.1 |
| methoxycarbonyl | COC(=O)c1cccc(NC(=O)CBr)c1 | COC(=O)c1cccc([N-]C(=O)CBr)c1 | 338.5 |
| fluoro | O=C(CBr)Nc1cccc(F)c1 | O=C(CBr)[N-]c1cccc(F)c1 | 338.8 |
| mercapto | O=C(CBr)Nc1cccc(S)c1 | O=C(CBr)[N-]c1cccc(S)c1 | 338.9 |
| ethynyl | C#Cc1cccc(NC(=O)CBr)c1 | C#Cc1cccc([N-]C(=O)CBr)c1 | 339.4 |
| hydroxymethyl | O=C(CBr)Nc1cccc(CO)c1 | O=C(CBr)[N-]c1cccc(CO)c1 | 339.8 |
| methylthio | CSc1cccc(NC(=O)CBr)c1 | CSc1cccc([N-]C(=O)CBr)c1 | 339.8 |
| phenyl | O=C(CBr)Nc1cccc(-c2ccccc2)c1 | O=C(CBr)[N-]c1cccc(-c2ccccc2)c1 | 340.4 |
| benzyl | O=C(CBr)Nc1cccc(Cc2ccccc2)c1 | O=C(CBr)[N-]c1cccc(Cc2ccccc2)c1 | 341.1 |
| aminomethyl | NCc1cccc(NC(=O)CBr)c1 | NCc1cccc([N-]C(=O)CBr)c1 | 341.2 |
| hydroxy | O=C(CBr)Nc1cccc(O)c1 | O=C(CBr)[N-]c1cccc(O)c1 | 341.2 |
| vinyl | C=Cc1cccc(NC(=O)CBr)c1 | C=Cc1cccc([N-]C(=O)CBr)c1 | 341.7 |
| methoxy | COc1cccc(NC(=O)CBr)c1 | COc1cccc([N-]C(=O)CBr)c1 | 342.3 |
| tert-butyl | CC(C)(C)c1cccc(NC(=O)CBr)c1 | CC(C)(C)c1cccc([N-]C(=O)CBr)c1 | 342.7 |
| ethyl | CCc1cccc(NC(=O)CBr)c1 | CCc1cccc([N-]C(=O)CBr)c1 | 342.8 |
| cyclopropyl | O=C(CBr)Nc1cccc(C2CC2)c1 | O=C(CBr)[N-]c1cccc(C2CC2)c1 | 343.1 |
| isopropyl | CC(C)c1cccc(NC(=O)CBr)c1 | CC(C)c1cccc([N-]C(=O)CBr)c1 | 343.1 |
| H | O=C(CBr)Nc1ccccc1 | O=C(CBr)[N-]c1ccccc1 | 343.1 |
| methyl | Cc1cccc(NC(=O)CBr)c1 | Cc1cccc([N-]C(=O)CBr)c1 | 343.7 |
| dimethylamino | CN(C)c1cccc(NC(=O)CBr)c1 | CN(C)c1cccc([N-]C(=O)CBr)c1 | 343.8 |
| amino | Nc1cccc(NC(=O)CBr)c1 | Nc1cccc([N-]C(=O)CBr)c1 | 344.4 |

**Proton affinity**

| substituent | molecule | product | proton affinity (kcal/mol) |
| --- | --- | --- | --- |
| nitro | C#CC(N)C(=O)NC[N+](=O)[O-] | C#CC([NH3+])C(=O)NC[N+](=O)[O-] | 212.7 |
| cyano | C#CC(N)C(=O)NCC#N | C#CC([NH3+])C(=O)NCC#N | 213.7 |
| fluoro | C#CC(N)C(=O)NCF | C#CC([NH3+])C(=O)NCF | 215.8 |
| trifluoromethyl | C#CC(N)C(=O)NCC(F)(F)F | C#CC([NH3+])C(=O)NCC(F)(F)F | 215.9 |
| bromo | C#CC(N)C(=O)NCBr | C#CC([NH3+])C(=O)NCBr | 216.0 |
| chloro | C#CC(N)C(=O)NCCl | C#CC([NH3+])C(=O)NCCl | 216.0 |
| hydroxy | C#CC(N)C(=O)NCO | C#CC([NH3+])C(=O)NCO | 217.3 |
| mercapto | C#CC(N)C(=O)NCS | C#CC([NH3+])C(=O)NCS | 218.1 |
| methylthio | C#CC(N)C(=O)NCSC | C#CC([NH3+])C(=O)NCSC | 218.8 |
| methoxy | C#CC(N)C(=O)NCOC | C#CC([NH3+])C(=O)NCOC | 219.3 |
| methylsulfonyl | C#CC(N)C(=O)NCS(C)(=O)=O | C#CC([NH3+])C(=O)NCS(C)(=O)=O | 219.4 |
| formyl | C#CC(N)C(=O)NCC=O | C#CC([NH3+])C(=O)NCC=O | 219.4 |
| ethynyl | C#CCNC(=O)C(N)C#C | C#CCNC(=O)C([NH3+])C#C | 219.7 |
| acetoxy | C#CC(N)C(=O)NCOC(C)=O | C#CC([NH3+])C(=O)NCOC(C)=O | 220.2 |
| carboxy | C#CC(N)C(=O)NCC(=O)O | C#CC([NH3+])C(=O)NCC(=O)O | 220.3 |
| amino | C#CC(N)C(=O)NCN | C#CC([NH3+])C(=O)NCN | 220.8 |
| H | C#CC(N)C(=O)NC | C#CC([NH3+])C(=O)NC | 221.0 |
| vinyl | C#CC(N)C(=O)NCC=C | C#CC([NH3+])C(=O)NCC=C | 221.5 |
| methyl | C#CC(N)C(=O)NCC | C#CC([NH3+])C(=O)NCC | 221.8 |
| acetyl | C#CC(N)C(=O)NCC(C)=O | C#CC([NH3+])C(=O)NCC(C)=O | 221.9 |
| ethyl | C#CC(N)C(=O)NCCC | C#CC([NH3+])C(=O)NCCC | 222.2 |
| isopropyl | C#CC(N)C(=O)NCC(C)C | C#CC([NH3+])C(=O)NCC(C)C | 222.4 |
| phenyl | C#CC(N)C(=O)NCc1ccccc1 | C#CC([NH3+])C(=O)NCc1ccccc1 | 222.5 |
| methoxycarbonyl | C#CC(N)C(=O)NCC(=O)OC | C#CC([NH3+])C(=O)NCC(=O)OC | 222.6 |
| dimethylamino | C#CC(N)C(=O)NCN(C)C | C#CC([NH3+])C(=O)NCN(C)C | 222.9 |
| tert-butyl | C#CC(N)C(=O)NCC(C)(C)C | C#CC([NH3+])C(=O)NCC(C)(C)C | 222.9 |
| hydroxymethyl | C#CC(N)C(=O)NCCO | C#CC([NH3+])C(=O)NCCO | 223.0 |
| cyclopropyl | C#CC(N)C(=O)NCC1CC1 | C#CC([NH3+])C(=O)NCC1CC1 | 223.0 |
| allyl | C#CC(N)C(=O)NCCC=C | C#CC([NH3+])C(=O)NCCC=C | 223.9 |
| methoxymethyl | C#CC(N)C(=O)NCCOC | C#CC([NH3+])C(=O)NCCOC | 224.0 |
| carbamoyl | C#CC(N)C(=O)NCC(N)=O | C#CC([NH3+])C(=O)NCC(N)=O | 224.5 |
| aminomethyl | C#CC(N)C(=O)NCCN | C#CC([NH3+])C(=O)NCCN | 226.5 |
| benzyl | C#CC(N)C(=O)NCCc1ccccc1 | C#CC([NH3+])C(=O)NCCc1ccccc1 | 226.5 |
| acetamido | C#CC(N)C(=O)NCNC(C)=O | C#CC([NH3+])C(=O)NCNC(C)=O | 227.3 |